**Heats of reaction, computed (gas phase, 298.15 K, machine-learned potential, ±0.03 eV)**

reaction	type	reaction enthalpy (eV)	ΔG (eV)	log10 K
CC1CCSCC1 + chlorine (ClCl) = CC1(Cl)CCSCC1 + hydrogen chloride (Cl)	chlorination of a saturated carbon	-1.467	-1.423	24.1
CC1CCSCC1 + hydrogen peroxide (OO) = CC1CCS(=O)CC1 + water (O)	oxidation of the sulfur atom with hydrogen peroxide	-2.296	-2.234	37.8
CC1CCSCC1 + chlorine (ClCl) = CC1CCSC(Cl)C1 + hydrogen chloride (Cl)	chlorination of a saturated carbon	-1.303	-1.275	21.5
CC1CNC(C#N)O1 + chlorine (ClCl) = CC1OC(C#N)NC1Cl + hydrogen chloride (Cl)	chlorination of a saturated carbon	-1.311	-1.289	21.8
CC1CNC(C#N)O1 + chlorine (ClCl) = N#CC1NCC(CCl)O1 + hydrogen chloride (Cl)	chlorination of a saturated carbon	-1.227	-1.195	20.2
CC1CNC(C#N)O1 + methane (C) = hydrogen cyanide (C#N) + CC1CNC(C)O1	exchange of groups with methane	0.096	0.074	-1.2
CC1CNC(C#N)O1 + water (O) = CC1CNC(C(N)=O)O1	addition of water to the C≡N bond	-0.964	-0.479	8.1
CC1CNC1N(C)C + chlorine (ClCl) = CC1CNC1N(C)CCl + hydrogen chloride (Cl)	chlorination of a saturated carbon	-1.525	-1.501	25.4
CC1CNC1N(C)C + chlorine (ClCl) = CC1C(Cl)NC1N(C)C + hydrogen chloride (Cl)	chlorination of a saturated carbon	-1.520	-1.495	25.3
CC1CNC1[N+](=O)[O-] + 3 hydrogen ([H][H]) = CC1CNC1N + 2 water (O)	reduction of the nitro group with hydrogen	-4.565	-4.428	74.9
CC1CNC1[N+](=O)[O-] + chlorine (ClCl) = CC1C(Cl)NC1[N+](=O)[O-] + hydrogen chloride (Cl)	chlorination of a saturated carbon	-1.383	-1.370	23.2
CC1CNC1[N+](=O)[O-] + chlorine (ClCl) = O=[N+]([O-])C1NCC1CCl + hydrogen chloride (Cl)	chlorination of a saturated carbon	-1.173	-1.166	19.7
CC1CNC2NCCC12 + chlorine (ClCl) = CC1CNC2NCCC12Cl + hydrogen chloride (Cl)	chlorination of a saturated carbon	-1.364	-1.338	22.6
CC1CNC2NCCC12 + chlorine (ClCl) = CC1CNC2NCC(Cl)C12 + hydrogen chloride (Cl)	chlorination of a saturated carbon	-1.377	-1.348	22.8
CC1CNCC(Cl)C1 + water (O) = CC1CNCC(O)C1 + hydrogen chloride (Cl)	exchange of chlorine for hydroxyl	0.263	0.280	-4.7
CC1CNCC(Cl)C1 = CC1CC=CNC1 + hydrogen chloride (Cl)	loss of hydrogen chloride	0.505	0.021	-0.4
CC1CNCC(Cl)C1 + chlorine (ClCl) = ClCC1CNCC(Cl)C1 + hydrogen chloride (Cl)	chlorination of a saturated carbon	-1.224	-1.200	20.3
CC1CNCC(Cl)C1 + chlorine (ClCl) = CC1CC(Cl)CNC1Cl + hydrogen chloride (Cl)	chlorination of a saturated carbon	-1.383	-1.351	22.8
CC1CNCC(Cl)C1 = CC1C=CCNC1 + hydrogen chloride (Cl)	loss of hydrogen chloride	0.764	0.279	-4.7